Conformers (computed, isolated molecules, atoms numbered as in the SMILES, hydrogens last, ±0.1 kcal/mol):

Cc1sncc1[C@H](CO)CC[C@H]1CS[C@@H]2OC[C@@H]3CCC[C@@]312

conformer	shape	energy above the lowest (kcal/mol)
1	C5-C6-C7-C8 62°; C6-C7-C8-O9 60°; C7-C8-O9-H30 -61°; C6-C7-C10-C11 -62°; C7-C10-C11-C12 169°	0.00
2	C5-C6-C7-C8 63°; C6-C7-C8-O9 -67°; C7-C8-O9-H30 176°; C6-C7-C10-C11 -60°; C7-C10-C11-C12 169°	1.04
3	C5-C6-C7-C8 61°; C6-C7-C8-O9 177°; C7-C8-O9-H30 -72°; C6-C7-C10-C11 -62°; C7-C10-C11-C12 173°	1.35
4	C5-C6-C7-C8 89°; C6-C7-C8-O9 -68°; C7-C8-O9-H30 66°; C6-C7-C10-C11 -176°; C7-C10-C11-C12 168°	2.02
5	C5-C6-C7-C8 66°; C6-C7-C8-O9 172°; C7-C8-O9-H30 179°; C6-C7-C10-C11 -71°; C7-C10-C11-C12 78°	2.08

Cc1sncc1[C@H](CO)CC[C@@H]1CS[C@H]2OC[C@H]3CCC[C@]312

conformer	shape	energy above the lowest (kcal/mol)
1	C5-C6-C7-C8 79°; C6-C7-C8-O9 177°; C7-C8-O9-H30 -72°; C6-C7-C10-C11 -50°; C7-C10-C11-C12 -51°	0.00
2	C5-C6-C7-C8 61°; C6-C7-C8-O9 177°; C7-C8-O9-H30 -73°; C6-C7-C10-C11 -60°; C7-C10-C11-C12 -172°	2.43
3	C5-C6-C7-C8 40°; C6-C7-C8-O9 62°; C7-C8-O9-H30 -59°; C6-C7-C10-C11 63°; C7-C10-C11-C12 -169°	2.56
4	C5-C6-C7-C8 -107°; C6-C7-C8-O9 172°; C7-C8-O9-H30 75°; C6-C7-C10-C11 -54°; C7-C10-C11-C12 -171°	3.25
5	C5-C6-C7-C8 73°; C6-C7-C8-O9 -61°; C7-C8-O9-H30 75°; C6-C7-C10-C11 -63°; C7-C10-C11-C12 -179°	3.47

C(/C=C\C1CCC1)=C/Cc1ccccc1

conformer	shape	energy above the lowest (kcal/mol)
1	C8-C1-C2-C3 178°; C2-C3-C4-C5 -129°; C1-C8-C9-C10 -109°; C8-C9-C10-C11 52°	0.00
2	C8-C1-C2-C3 179°; C2-C3-C4-C5 -123°; C1-C8-C9-C10 -106°; C8-C9-C10-C11 -127°	0.02
3	C8-C1-C2-C3 178°; C2-C3-C4-C5 -129°; C1-C8-C9-C10 107°; C8-C9-C10-C11 -52°	0.02
4	C8-C1-C2-C3 176°; C2-C3-C4-C5 134°; C1-C8-C9-C10 113°; C8-C9-C10-C11 133°	0.08

C(=C/C1CCC1)/C=C/Cc1ccccc1

conformer	shape	energy above the lowest (kcal/mol)
1	C1-C2-C3-C4 -133°; C2-C1-C7-C8 -179°; C7-C8-C9-C10 -118°; C8-C9-C10-C11 -127°	0.00
2	C1-C2-C3-C4 124°; C2-C1-C7-C8 -178°; C7-C8-C9-C10 -117°; C8-C9-C10-C11 -133°	0.02
3	C1-C2-C3-C4 -124°; C2-C1-C7-C8 178°; C7-C8-C9-C10 -123°; C8-C9-C10-C11 -128°	0.03
4	C1-C2-C3-C4 175°; C2-C1-C7-C8 177°; C7-C8-C9-C10 1°; C8-C9-C10-C11 -93°	0.26
5	C1-C2-C3-C4 -179°; C2-C1-C7-C8 179°; C7-C8-C9-C10 -2°; C8-C9-C10-C11 90°	1.39

O=C(Cc1ccc2cccnc2c1)c1nn[nH]c1C(=O)O

conformer	shape	energy above the lowest (kcal/mol)
1	O1-C2-C3-C4 -93°; C2-C3-C4-C5 74°; O1-C2-C14-N15 -175°; N17-C18-C19-O20 -2°; C18-C19-O21-H31 0°; hydrogen bond O21-H···O1 1.67 Å	0.00
2	O1-C2-C3-C4 -95°; C2-C3-C4-C5 -98°; O1-C2-C14-N15 -176°; N17-C18-C19-O20 -1°; C18-C19-O21-H31 0°; hydrogen bond O21-H···O1 1.67 Å	0.05
3	O1-C2-C3-C4 6°; C2-C3-C4-C5 -72°; O1-C2-C14-N15 180°; N17-C18-C19-O20 0°; C18-C19-O21-H31 0°; hydrogen bond O21-H···O1 1.67 Å	0.97

CN(O)c1nnnc(NO)c1C=O

conformer	shape	energy above the lowest (kcal/mol)
1	C1-N2-O3-H17 159°; C1-N2-C4-N5 -154°; N7-C8-N9-O10 -6°; C8-N9-O10-H19 4°; C8-C11-C12-O13 12°; hydrogen bond O3-H···N5 1.84 Å; hydrogen bond N9-H···O13 1.93 Å; hydrogen bond O10-H···N7 1.95 Å	0.00
2	C1-N2-O3-H17 -94°; C1-N2-C4-N5 18°; N7-C8-N9-O10 6°; C8-N9-O10-H19 -5°; C8-C11-C12-O13 -8°; hydrogen bond N9-H···O13 1.92 Å; hydrogen bond O10-H···N7 1.95 Å	0.61
3	C1-N2-O3-H17 65°; C1-N2-C4-N5 12°; N7-C8-N9-O10 7°; C8-N9-O10-H19 -5°; C8-C11-C12-O13 -10°; hydrogen bond N9-H···O13 1.93 Å; hydrogen bond O10-H···N7 1.95 Å	1.06
4	C1-N2-O3-H17 -133°; C1-N2-C4-N5 1°; N7-C8-N9-O10 -137°; C8-N9-O10-H19 -135°; C8-C11-C12-O13 170°; hydrogen bond O3-H···O13 1.62 Å	1.26
5	C1-N2-O3-H17 65°; C1-N2-C4-N5 11°; N7-C8-N9-O10 -149°; C8-N9-O10-H19 -75°; C8-C11-C12-O13 -9°; hydrogen bond O10-H···O13 1.72 Å	3.30